**Geometry, computed (gas phase, Å, at the energy minimum)**

32
C11H18N2O
H 0.485 2.827 -2.467
H 1.689 1.158 0.482
C -0.827 -0.390 -0.231
H 2.637 -0.074 -0.308
H 1.825 -1.190 1.876
C 1.651 0.394 -0.297
H 1.498 -0.530 -2.713
H -1.453 1.454 -2.056
C -1.215 1.075 0.037
H 2.380 1.520 -1.941
H -2.343 -2.157 2.205
H -0.021 -2.871 1.854
C 0.644 -0.693 0.139
H -0.923 -0.548 -1.305
H 0.856 2.952 -0.758
H -2.623 -1.285 0.080
C -0.999 1.952 -1.197
H -2.277 1.091 0.292
H -1.836 -0.469 2.320
N 1.388 -2.885 -1.108
C 1.413 1.106 -1.633
N -1.672 -1.400 0.398
H -0.688 1.492 0.900
C 0.799 -0.886 1.662
C -1.606 -1.438 1.851
H -1.532 2.895 -1.066
C -0.205 -1.869 2.244
C 0.454 2.282 -1.523
O 0.927 0.241 -2.651
C 1.024 -1.943 -0.541
H 0.650 0.092 2.127
H -0.103 -1.902 3.329

Structure: N#C[C@]12CCCN[C@H]1CCC[C@H](O)C2

32
C11H18N2O
C 1.071 -2.828 0.233
C -0.284 -0.792 -1.492
H -0.613 2.402 1.190
C -1.631 0.507 0.885
C 1.616 -1.451 -0.110
C 1.177 0.966 -0.515
H 0.510 -3.224 -0.617
C 0.424 2.043 -1.282
H 2.245 -1.087 0.708
C 0.157 -2.732 1.447
H 0.235 -0.085 1.761
H 2.238 -1.484 -1.005
H 1.894 -3.517 0.428
H -0.306 -3.693 1.666
H -2.113 0.425 1.860
H 1.410 1.364 0.475
H -1.336 3.220 -1.217
H 0.492 1.829 -2.353
C -0.418 -0.414 0.944
C -1.049 2.208 -0.920
H 2.133 0.819 -1.019
N -0.899 -1.741 1.293
C -1.389 1.976 0.549
H -2.338 0.096 0.156
O 1.162 3.231 -0.991
H -1.647 1.531 -1.536
H 0.747 -2.451 2.325
H -2.306 2.517 0.783
N -0.925 -1.123 -2.397
H 0.810 3.940 -1.532
H -1.569 -2.050 0.598
C 0.504 -0.400 -0.315

Structure: N#C[C@]12CCCN[C@@H]1CCC[C@@H](O)C2

27
C12H12O3
O 0.128 -1.986 1.215
H 4.927 1.470 0.201
C 2.034 0.649 1.767
H 1.061 -1.755 1.184
H 1.656 0.387 2.746
O -1.762 0.101 -1.981
C -3.001 -1.113 -0.329
H 3.373 1.611 -1.720
H -0.262 -1.151 -0.643
C -0.571 -1.057 0.400
C -2.017 -1.398 0.539
C -3.970 -0.409 -2.579
C 1.150 0.729 0.692
C 3.391 0.914 1.592
H 4.063 0.853 2.436
C 3.001 1.340 -0.743
H 0.967 1.134 -1.406
C -0.305 0.388 0.852
H -2.264 -1.930 1.451
C 3.876 1.260 0.338
C -2.791 -0.440 -1.611
C 1.649 1.074 -0.567
H -4.015 -1.424 -0.121
H -3.730 0.068 -3.543
H -0.918 1.055 0.248
H -0.609 0.483 1.896
O -5.059 -0.852 -2.316

Structure: O=CC(=O)/C=C\[C@H](O)Cc1ccccc1

22
C6H12ClNO2
H 1.918 0.863 0.165
C -0.206 -0.797 -0.524
C 0.345 -0.296 -1.847
O -0.614 0.137 -2.681
H 1.740 -0.306 1.483
Cl 0.205 -3.302 -1.169
H -0.179 2.029 -0.745
H 1.520 -1.794 -0.245
H -0.565 -1.154 2.139
N 0.533 -1.976 -0.077
H -1.780 1.410 -0.330
H -1.247 -1.084 -0.667
H 1.302 1.377 1.738
H -0.166 0.444 -3.481
H -0.837 2.307 0.864
C -0.146 0.293 0.578
C -0.953 -0.206 1.775
H -2.002 -0.342 1.505
O 1.517 -0.280 -2.125
C -0.774 1.583 0.052
C 1.294 0.567 1.008
H -0.904 0.526 2.582

Structure: CC(C)(C)[C@H](NCl)C(=O)O

17
C7H8O2
H -0.676 1.518 -2.121
C -0.052 1.213 -1.294
C -0.529 2.410 1.012
H -0.722 2.898 1.934
C -0.311 1.872 -0.045
H -0.064 -0.884 -2.037
H 2.108 0.988 -0.858
H -1.283 -2.384 2.237
C -0.393 -1.875 1.885
H 1.703 0.855 -2.640
C -0.635 -1.351 0.504
H 0.459 -2.550 1.886
O 0.512 -0.851 -0.024
H -0.158 -1.039 2.541
C 0.350 -0.240 -1.277
O -1.680 -1.357 -0.086
C 1.371 0.779 -1.617

Structure: C#C[C@H]1C[C@H]1OC(C)=O

17
C7H8O2
C -0.351 0.663 -0.257
C 1.274 -0.296 2.864
H -0.526 1.929 -2.052
H 1.392 0.711 3.256
C -0.021 -0.166 -1.467
H 1.183 1.701 -1.428
C -1.091 -0.749 -2.227
O -0.723 -1.009 1.720
H 0.885 -0.749 -1.391
H -2.799 -1.641 -3.421
C -2.002 -1.218 -2.864
C 0.246 -0.304 1.774
H 0.969 -0.975 3.651
O 0.553 0.613 0.822
C 0.165 1.345 -1.466
H -1.387 0.753 0.029
H 2.234 -0.607 2.457

Structure: C#C[C@H]1C[C@@H]1OC(C)=O